Calculated positions (Å), relaxed positions (Å), forces (eV/Å, ±0.009) and work on the way back, half of force times distance (eV), a distorted molecule. Atoms in the order of the SMILES, hydrogens last

C=CCCSCN

atom	x (Å)	y (Å)	z (Å)	x0 (Å)	y0 (Å)	z0 (Å)	Fx (eV/Å)	Fy (eV/Å)	Fz (eV/Å)	work (eV)
C1	0.077	-1.796	2.528	0.066	-1.780	2.371	1.687	0.600	-12.613	0.986
C2	-0.866	-1.103	1.800	-0.900	-1.066	1.795	2.879	-3.168	6.333	-0.123
C3	-1.060	-0.734	0.540	-0.941	-0.717	0.339	4.776	1.741	-11.050	1.409
C4	-0.770	0.846	0.069	-0.825	0.791	0.130	1.805	-1.488	3.499	0.098
S5	-0.945	1.385	-1.552	-0.913	1.314	-1.596	-0.315	-1.314	-0.872	0.061
C6	0.649	0.652	-2.152	0.707	0.727	-2.201	-5.059	13.791	-2.088	0.422
N7	1.684	1.310	-1.643	1.887	1.352	-1.656	6.404	2.458	4.554	0.672
H8	0.108	-1.976	3.455	0.056	-1.992	3.429	-0.023	-1.216	6.886	-0.079
H9	0.930	-2.299	1.722	0.890	-2.177	1.791	-1.999	1.321	2.836	0.218
H10	-1.585	-0.834	2.425	-1.710	-0.683	2.406	-3.461	1.639	2.834	0.313
H11	-0.215	-1.202	-0.187	-0.133	-1.233	-0.180	-1.011	0.302	1.727	-0.040
H12	-1.805	-0.965	-0.188	-1.879	-1.054	-0.106	-1.861	-0.533	0.816	0.126
H13	0.180	1.226	0.620	0.096	1.171	0.577	-1.372	-0.667	-1.099	0.100
H14	-1.563	1.240	0.580	-1.649	1.307	0.625	-1.919	1.928	1.396	0.179
H15	0.862	-0.174	-2.026	0.775	-0.348	-2.050	1.800	-15.029	1.967	1.206
H16	0.603	0.945	-3.144	0.663	0.907	-3.273	-0.212	-0.215	-2.271	0.144
H17	1.906	2.269	-1.839	1.816	2.359	-1.721	-0.635	0.047	-0.431	0.005
H18	2.079	1.147	-0.650	2.002	1.124	-0.679	-1.483	-0.192	-2.425	0.094

Sum of the work: 5.790 eV. Energy above the relaxed shape: 5.538 eV